# Proton affinities (calculated, isolated molecules, 298.15 K, from a machine-learned potential, ±1.9 kJ/mol)

## Oc1ccc(F)nc1

ion formed: atom; proton affinity (kJ/mol)
Oc1ccc(F)[nH+]c1: N; 884.9
[OH2+]c1ccc(F)nc1: O; 699.7

## ON=Cc1ncco1

ON=Cc1[nH+]cco1: N; 898.5
O[NH+]=Cc1ncco1: N; 871.5

## C=C(CC(C)=O)C1CO1

C=C(CC(C)=[OH+])C1CO1: O; 893.7